## Isomers of C10H15NO3S (computed, isolated molecules, 298.15 K, machine-learned potential, ±0.7 kcal/mol)

| isomer | relative enthalpy (kcal/mol) |
| --- | --- |
| CN(C)Cc1cccc(OS(C)(=O)=O)c1 | 16.0 |
| O=S(=O)(CCc1ccccc1)NCCO | 5.4 |
| CC(C)c1cccc(S(=O)(=O)NCO)c1 | 2.5 |
| CS(=O)(=O)[C@](N)(O)CCc1ccccc1 | 0.0 |